Effects of one substituent, computed (isolated molecules, 298.15 K, from a machine-learned potential, ±0.5 kcal/mol)

**Deprotonation enthalpy**

substituent: molecule; product; deprotonation enthalpy (kcal/mol)
nitro: NC(=O)CC(N)C[N+](=O)[O-]; NC(=O)CC(N)[CH-][N+](=O)[O-]; 342.5
formyl: NC(=O)CC(N)CC=O; NC(=O)CC(N)[CH-]C=O; 346.8
acetyl: CC(=O)CC(N)CC(N)=O; CC(=O)[CH-]C(N)CC(N)=O; 352.5
methoxycarbonyl: COC(=O)CC(N)CC(N)=O; COC(=O)[CH-]C(N)CC(N)=O; 358.0
methylsulfonyl: CS(=O)(=O)CC(N)CC(N)=O; CS(=O)(=O)[CH-]C(N)CC(N)=O; 358.1

**Proton affinity**

substituent: molecule; product; proton affinity (kcal/mol)
hydroxy: O=[N+]([O-])CSCO; O=[N+]([O-])C[SH+]CO; 181.6
H: CSC[N+](=O)[O-]; C[SH+]C[N+](=O)[O-]; 183.3
methyl: CCSC[N+](=O)[O-]; CC[SH+]C[N+](=O)[O-]; 186.6
cyclopropyl: O=[N+]([O-])CSCC1CC1; O=[N+]([O-])C[SH+]CC1CC1; 188.9
benzyl: O=[N+]([O-])CSCCc1ccccc1; O=[N+]([O-])C[SH+]CCc1ccccc1; 191.4